## Effects of one substituent, calculated (gas phase, 298.15 K, ±0.02 eV)

### Bond dissociation enthalpy

| substituent | molecule | product | bond dissociation enthalpy (eV) |
| --- | --- | --- | --- |
| 2-furyl | CC(=O)C[SiH2]Cc1ccco1 | CC(=O)C[SiH2][CH]c1ccco1 + [H] | 3.634 |
| 4-aminophenyl | CC(=O)C[SiH2]Cc1ccc(N)cc1 | CC(=O)C[SiH2][CH]c1ccc(N)cc1 + [H] | 3.755 |
| 4-(trifluoromethyl)phenyl | CC(=O)C[SiH2]Cc1ccc(C(F)(F)F)cc1 | CC(=O)C[SiH2][CH]c1ccc(C(F)(F)F)cc1 + [H] | 3.940 |
| ethyl | CCC[SiH2]CC(C)=O | CC[CH][SiH2]CC(C)=O + [H] | 4.204 |
| fluoromethyl | CC(=O)C[SiH2]CCF | CC(=O)C[SiH2][CH]CF + [H] | 4.231 |
| isopropyl | CC(=O)C[SiH2]CC(C)C | CC(=O)C[SiH2][CH]C(C)C + [H] | 4.243 |
| H | C[SiH2]CC(C)=O | [CH2][SiH2]CC(C)=O + [H] | 4.398 |

| substituent | molecule | product | bond dissociation enthalpy (eV) |
| --- | --- | --- | --- |
| dimethylamino | CN(C)c1ccc(C=O)o1 | CN(C)c1c[c]c(C=O)o1 + [H] | 5.186 |
| amino | Nc1ccc(C=O)o1 | Nc1c[c]c(C=O)o1 + [H] | 5.194 |
| methylthio | CSc1ccc(C=O)o1 | CSc1c[c]c(C=O)o1 + [H] | 5.201 |
| hydroxy | O=Cc1ccc(O)o1 | O=Cc1[c]cc(O)o1 + [H] | 5.203 |
| tert-butyl | CC(C)(C)c1ccc(C=O)o1 | CC(C)(C)c1c[c]c(C=O)o1 + [H] | 5.206 |
| methoxy | COc1ccc(C=O)o1 | COc1c[c]c(C=O)o1 + [H] | 5.206 |
| acetamido | CC(=O)Nc1ccc(C=O)o1 | CC(=O)Nc1c[c]c(C=O)o1 + [H] | 5.206 |
| aminomethyl | NCc1ccc(C=O)o1 | NCc1c[c]c(C=O)o1 + [H] | 5.209 |
| hydroxymethyl | O=Cc1ccc(CO)o1 | O=Cc1[c]cc(CO)o1 + [H] | 5.209 |
| isopropyl | CC(C)c1ccc(C=O)o1 | CC(C)c1c[c]c(C=O)o1 + [H] | 5.209 |
| benzyl | O=Cc1ccc(Cc2ccccc2)o1 | O=Cc1[c]cc(Cc2ccccc2)o1 + [H] | 5.214 |
| acetoxy | CC(=O)Oc1ccc(C=O)o1 | CC(=O)Oc1c[c]c(C=O)o1 + [H] | 5.217 |
| ethyl | CCc1ccc(C=O)o1 | CCc1c[c]c(C=O)o1 + [H] | 5.218 |
| methyl | Cc1ccc(C=O)o1 | Cc1c[c]c(C=O)o1 + [H] | 5.219 |
| phenyl | O=Cc1ccc(-c2ccccc2)o1 | O=Cc1[c]cc(-c2ccccc2)o1 + [H] | 5.221 |
| carbamoyl | NC(=O)c1ccc(C=O)o1 | NC(=O)c1c[c]c(C=O)o1 + [H] | 5.222 |
| vinyl | C=Cc1ccc(C=O)o1 | C=Cc1c[c]c(C=O)o1 + [H] | 5.225 |
| acetyl | CC(=O)c1ccc(C=O)o1 | CC(=O)c1c[c]c(C=O)o1 + [H] | 5.234 |
| fluoro | O=Cc1ccc(F)o1 | O=Cc1[c]cc(F)o1 + [H] | 5.236 |
| cyclopropyl | O=Cc1ccc(C2CC2)o1 | O=Cc1[c]cc(C2CC2)o1 + [H] | 5.237 |
| bromo | O=Cc1ccc(Br)o1 | O=Cc1[c]cc(Br)o1 + [H] | 5.240 |
| H | 2-formylfuran, O=Cc1ccco1 | O=Cc1[c]cco1 + [H] | 5.241 |
| chloro | O=Cc1ccc(Cl)o1 | O=Cc1[c]cc(Cl)o1 + [H] | 5.242 |
| ethynyl | C#Cc1ccc(C=O)o1 | C#Cc1c[c]c(C=O)o1 + [H] | 5.256 |
| methylsulfonyl | CS(=O)(=O)c1ccc(C=O)o1 | CS(=O)(=O)c1c[c]c(C=O)o1 + [H] | 5.259 |
| formyl | O=Cc1ccc(C=O)o1 | O=Cc1[c]cc(C=O)o1 + [H] | 5.261 |
| methoxycarbonyl | COC(=O)c1ccc(C=O)o1 | COC(=O)c1c[c]c(C=O)o1 + [H] | 5.264 |
| carboxy | O=Cc1ccc(C(=O)O)o1 | O=Cc1[c]cc(C(=O)O)o1 + [H] | 5.268 |
| nitro | O=Cc1ccc([N+](=O)[O-])o1 | O=Cc1[c]cc([N+](=O)[O-])o1 + [H] | 5.279 |
| trifluoromethyl | O=Cc1ccc(C(F)(F)F)o1 | O=Cc1[c]cc(C(F)(F)F)o1 + [H] | 5.281 |
| cyano | N#Cc1ccc(C=O)o1 | N#Cc1c[c]c(C=O)o1 + [H] | 5.284 |

### Proton affinity

| substituent | molecule | product | proton affinity (eV) |
| --- | --- | --- | --- |
| 4-nitrophenyl | COC(O)(CC(=O)O)Cc1ccc([N+](=O)[O-])cc1 | C[OH+]C(O)(CC(=O)O)Cc1ccc([N+](=O)[O-])cc1 | 8.769 |
| mercapto | COC(O)(CS)CC(=O)O | C[OH+]C(O)(CS)CC(=O)O | 8.914 |
| H | COC(C)(O)CC(=O)O | C[OH+]C(C)(O)CC(=O)O | 8.947 |
| phenoxy | COC(O)(COc1ccccc1)CC(=O)O | C[OH+]C(O)(COc1ccccc1)CC(=O)O | 9.022 |
| 4-aminophenyl | COC(O)(CC(=O)O)Cc1ccc(N)cc1 | C[OH+]C(O)(CC(=O)O)Cc1ccc(N)cc1 | 9.221 |
| 2-hydroxyethyl | COC(O)(CCCO)CC(=O)O | C[OH+]C(O)(CCCO)CC(=O)O | 9.273 |